Calculated reaction energies (gas phase, 298.15 K, ±0.03 eV)

| reaction | reaction enthalpy (eV) | ΔG (eV) | log10 K |
| --- | --- | --- | --- |
| O=C(O)c1cncnc1Br + methanol, CO ⇌ COC(=O)c1cncnc1Br + water, O | -0.237 | -0.188 | 3.2 |
| O=C(O)c1cncnc1Br + nitric acid, O[N+](=O)[O-] ⇌ O=C(O)c1cnc([N+](=O)[O-])nc1Br + water, O | -0.944 | -0.888 | 15.0 |
| O=C(O)c1cncnc1Br + chlorine, ClCl ⇌ O=C(O)c1c(Cl)ncnc1Br + hydrogen chloride, Cl | -1.203 | -1.191 | 20.1 |
| O=C(O)c1cncnc1Br + methylamine, CN ⇌ CNC(=O)c1cncnc1Br + water, O | -0.419 | -0.387 | 6.5 |
| O=C(O)c1cncnn1 + methylamine, CN ⇌ CNC(=O)c1cncnn1 + water, O | -0.500 | -0.488 | 8.3 |
| O=C(O)c1cncnn1 + methane, C ⇌ Cc1cncnn1 + formic acid, O=CO | 0.215 | 0.087 | -1.5 |
| O=C(O)c1cncnn1 ⇌ c1cnncn1 + carbon dioxide, O=C=O | -0.269 | -0.740 | 12.5 |
| O=C(O)c1cncnn1 + chlorine, ClCl ⇌ O=C(O)c1cnc(Cl)nn1 + hydrogen chloride, Cl | -1.195 | -1.174 | 19.9 |
| O=C(O)c1cnn[nH]1 + methane, C ⇌ Cc1cnn[nH]1 + formic acid, O=CO | 0.323 | 0.215 | -3.6 |
| O=C(O)c1cnn[nH]1 + chlorine, ClCl ⇌ O=C(O)c1[nH]nnc1Cl + hydrogen chloride, Cl | -1.068 | -1.045 | 17.7 |
| O=C(O)c1cnn[nH]1 + methanol, CO ⇌ COC(=O)c1cnn[nH]1 + water, O | -0.238 | -0.190 | 3.2 |
| O=C(O)c1cnn[nH]1 ⇌ c1c[nH]nn1 + carbon dioxide, O=C=O | -0.233 | -0.690 | 11.7 |
| O=C(O)c1cnncc1CCOC(F)(F)F + methane, C ⇌ Cc1cnncc1CCOC(F)(F)F + formic acid, O=CO | 0.263 | 0.151 | -2.5 |
| O=C(O)c1cnncc1CCOC(F)(F)F + chlorine, ClCl ⇌ O=C(O)c1c(CCOC(F)(F)F)cnnc1Cl + hydrogen chloride, Cl | -1.078 | -1.060 | 17.9 |
| O=C(O)c1cnncc1CCOC(F)(F)F + nitric acid, O[N+](=O)[O-] ⇌ O=C(O)c1c(CCOC(F)(F)F)cnnc1[N+](=O)[O-] + water, O | -0.879 | -0.810 | 13.7 |
| O=C(O)c1cnncc1CCOC(F)(F)F + methane, C ⇌ CCOC(F)(F)F + Cc1cnncc1C(=O)O | 0.060 | -0.087 | 1.5 |
| O=C(O)c1cnncn1 + methane, C ⇌ Cc1cnncn1 + formic acid, O=CO | 0.142 | 0.016 | -0.3 |
| O=C(O)c1cnncn1 + chlorine, ClCl ⇌ O=C(O)c1ncnnc1Cl + hydrogen chloride, Cl | -1.018 | -0.998 | 16.9 |
| O=C(O)c1cnncn1 + nitric acid, O[N+](=O)[O-] ⇌ O=C(O)c1cnnc([N+](=O)[O-])n1 + water, O | -0.843 | -0.790 | 13.4 |
| O=C(O)c1cnncn1 ⇌ c1cnncn1 + carbon dioxide, O=C=O | -0.309 | -0.778 | 13.2 |
| O=C(O)c1cnsc1 + methane, C ⇌ Cc1cnsc1 + formic acid, O=CO | 0.390 | 0.276 | -4.7 |
| O=C(O)c1cnsc1 + chlorine, ClCl ⇌ O=C(O)c1cnsc1Cl + hydrogen chloride, Cl | -0.992 | -0.971 | 16.4 |
| O=C(O)c1cnsc1 + methylamine, CN ⇌ CNC(=O)c1cnsc1 + water, O | -0.265 | -0.250 | 4.2 |
| O=C(O)c1cnsc1 + nitric acid, O[N+](=O)[O-] ⇌ O=C(O)c1csnc1[N+](=O)[O-] + water, O | -0.862 | -0.809 | 13.7 |